Isomers of C6H8O4S (calculated, isolated molecules, 298.15 K, machine-learned potential, ±0.02 eV):

isomer,ΔH relative to the lowest isomer listed (eV)
C[S@](=O)/C=C/C(=O)OCC=O,0.946
CS(=O)(=O)CC#CCC(=O)O,0.726
CS(=O)(=O)OCc1ccco1,0.315
C[S@](=O)C(=C=O)CCC(=O)O,0.307
O=C(O)CC(=O)SC[C@H]1CO1,0.000